**Calculated conformers (isolated molecules, atoms numbered as in the SMILES, hydrogens last, ±0.1 kcal/mol)**

**N#CN([C@@H]1Cc2ccsc2C[C@@H]1N)C(F)(F)F**

conformer: shape | relative energy (kcal/mol)
- 1: C2-N3-C4-C5 52°; C11-C12-N13-H26 -60°; C2-N3-C14-F15 -43° | 0.00
- 2: C2-N3-C4-C5 39°; C11-C12-N13-H26 -60°; C2-N3-C14-F15 23° | 0.00
- 3: C2-N3-C4-C5 48°; C11-C12-N13-H26 78°; C2-N3-C14-F15 -29° | 0.69
- 4: C2-N3-C4-C5 38°; C11-C12-N13-H26 173°; C2-N3-C14-F15 -94° | 0.95
- 5: C2-N3-C4-C5 38°; C11-C12-N13-H26 -66°; C2-N3-C14-F15 -85° | 1.28

**N#CN([C@@H]1Cc2ccsc2C[C@H]1N)C(F)(F)F**

- 1: C2-N3-C4-C5 58°; C11-C12-N13-H26 -173°; C2-N3-C14-F15 154° | 0.00
- 2: C2-N3-C4-C5 76°; C11-C12-N13-H26 -51°; C2-N3-C14-F15 97° | 0.64
- 3: C2-N3-C4-C5 80°; C11-C12-N13-H26 51°; C2-N3-C14-F15 -142° | 1.43
- 4: C2-N3-C4-C5 59°; C11-C12-N13-H26 -75°; C2-N3-C14-F15 42° | 2.47